Effects of one substituent, calculated (gas phase, 298.15 K, ±0.6 kcal/mol)

**Bond dissociation enthalpy**

{"substituent": "4-nitrophenyl", "molecule": "O=[N+]([O-])c1ccc(CC(O)O)cc1", "product": "O=[N+]([O-])c1ccc([CH]C(O)O)cc1 + [H]", "bond_dissociation_enthalpy_kcal_per_mol": 90.0}
{"substituent": "4-pyridyl", "molecule": "OC(O)Cc1ccncc1", "product": "OC(O)[CH]c1ccncc1 + [H]", "bond_dissociation_enthalpy_kcal_per_mol": 94.2}
{"substituent": "chloromethyl", "molecule": "OC(O)CCCl", "product": "OC(O)[CH]CCl + [H]", "bond_dissociation_enthalpy_kcal_per_mol": 99.4}
{"substituent": "allyl", "molecule": "C=CCCC(O)O", "product": "C=CC[CH]C(O)O + [H]", "bond_dissociation_enthalpy_kcal_per_mol": 100.7}
{"substituent": "acetoxy", "molecule": "CC(=O)OCC(O)O", "product": "CC(=O)O[CH]C(O)O + [H]", "bond_dissociation_enthalpy_kcal_per_mol": 100.9}

{"substituent": "aminomethyl", "molecule": "N#CC1CCN(CN)C(=O)C1", "product": "N#CC1[CH]CN(CN)C(=O)C1 + [H]", "bond_dissociation_enthalpy_kcal_per_mol": 100.9}
{"substituent": "amino", "molecule": "N#CC1CCN(N)C(=O)C1", "product": "N#CC1[CH]CN(N)C(=O)C1 + [H]", "bond_dissociation_enthalpy_kcal_per_mol": 100.9}
{"substituent": "H", "molecule": "N#CC1CCNC(=O)C1", "product": "N#CC1[CH]CNC(=O)C1 + [H]", "bond_dissociation_enthalpy_kcal_per_mol": 100.9}
{"substituent": "methylsulfonyl", "molecule": "CS(=O)(=O)N1CCC(C#N)CC1=O", "product": "CS(=O)(=O)N1C[CH]C(C#N)CC1=O + [H]", "bond_dissociation_enthalpy_kcal_per_mol": 101.2}
{"substituent": "methylthio", "molecule": "CSN1CCC(C#N)CC1=O", "product": "CSN1C[CH]C(C#N)CC1=O + [H]", "bond_dissociation_enthalpy_kcal_per_mol": 101.4}

**Loss of water**

{"substituent": "silyl", "molecule": "OC([SiH3])CCl", "product": "[SiH3]C=CCl + O", "reaction_enthalpy_kcal_per_mol": 5.8}
{"substituent": "4-nitrophenyl", "molecule": "O=[N+]([O-])c1ccc(C(O)CCl)cc1", "product": "O=[N+]([O-])c1ccc(C=CCl)cc1 + O", "reaction_enthalpy_kcal_per_mol": 10.2}
{"substituent": "H", "molecule": "OCCCl", "product": "C=CCl + O", "reaction_enthalpy_kcal_per_mol": 10.7}
{"substituent": "methylthio", "molecule": "CSC(O)CCl", "product": "CSC=CCl + O", "reaction_enthalpy_kcal_per_mol": 11.1}
{"substituent": "bromo", "molecule": "OC(Br)CCl", "product": "ClC=CBr + O", "reaction_enthalpy_kcal_per_mol": 15.3}